Bond lengths and angles (computed, isolated molecules, atoms numbered as in the SMILES, hydrogens last)

S[C@@]12CNCCC[C@H]1CC[C@@H]1OCN[C@@H]12:

bond: length (Å)
S1-C2: 1.836
C2-C3: 1.552
C3-N4: 1.447
N4-C5: 1.456
C5-C6: 1.528
C6-C7: 1.527
C7-C8: 1.531
C8-C9: 1.525
C9-C10: 1.526
C10-C11: 1.530
C11-O12: 1.427
O12-C13: 1.417
C13-N14: 1.466
N14-C15: 1.480
C8-C2: 1.534
C15-C11: 1.534
C15-C2: 1.533
S1-H16: 1.337
C3-H17: 1.094
C3-H18: 1.093
N4-H19: 1.011
C5-H20: 1.093
C5-H21: 1.091
C6-H22: 1.094
C6-H23: 1.093
C7-H24: 1.093
C7-H25: 1.092
C8-H26: 1.097
C9-H27: 1.091
C9-H28: 1.092
C10-H29: 1.091
C10-H30: 1.090
C11-H31: 1.089
C13-H32: 1.088
C13-H33: 1.093
N14-H34: 1.010
C15-H35: 1.093

angle: value (degrees)
S1-C2-C3: 102.3
S1-C2-C8: 113.1
S1-C2-C15: 108.5
C3-C2-C8: 112.8
C3-C2-C15: 109.8
C8-C2-C15: 109.9
C2-C3-N4: 117.6
C3-N4-C5: 115.0
N4-C5-C6: 117.6
C5-C6-C7: 114.7
C6-C7-C8: 112.1
C7-C8-C9: 114.0
C7-C8-C2: 114.0
C9-C8-C2: 110.3

S[C@@H]1[C@H]2CC[C@@H]12:

bond: length (Å)
S1-C2: 1.778
C2-C3: 1.502
C3-C4: 1.526
C4-C5: 1.557
C5-C6: 1.527
C6-C2: 1.499
C6-C3: 1.526
S1-H7: 1.338
C2-H8: 1.084
C3-H9: 1.079
C4-H10: 1.090
C4-H11: 1.087
C5-H12: 1.090
C5-H13: 1.087
C6-H14: 1.079

angle: value (degrees)
S1-C2-C3: 114.0
S1-C2-C6: 117.4
C3-C2-C6: 61.1
C2-C3-C4: 108.9
C2-C3-C6: 59.4
C4-C3-C6: 90.6
C3-C4-C5: 89.4
C4-C5-C6: 89.4
C5-C6-C2: 108.9
C5-C6-C3: 90.5
C2-C6-C3: 59.5

S[C@@H]1C[C@@H](Cl)CN1:

bond: length (Å)
S1-C2: 1.800
C2-C3: 1.528
C3-C4: 1.523
C4-Cl5: 1.797
C4-C6: 1.549
C6-N7: 1.471
N7-C2: 1.462
S1-H8: 1.337
C2-H9: 1.090
C3-H10: 1.087
C3-H11: 1.093
C4-H12: 1.084
C6-H13: 1.088
C6-H14: 1.089
N7-H15: 1.013

angle: value (degrees)
S1-C2-C3: 110.9
S1-C2-N7: 112.6
C3-C2-N7: 105.0
C2-C3-C4: 101.9
C3-C4-Cl5: 110.1
C3-C4-C6: 104.4
Cl5-C4-C6: 110.5
C4-C6-N7: 107.3
C6-N7-C2: 105.8

S[C@@H]1C[C@@H](/N=N/c2cncnn2)C[C@H]2CCCC[C@H]21:

bond: length (Å)
S1-C2: 1.830
C2-C3: 1.529
C3-C4: 1.525
C4-N5: 1.463
N5=N6: 1.245
N6-C7: 1.429
C7:C8: 1.401
C8:N9: 1.319
N9:C10: 1.341
C10:N11: 1.327
N11:N12: 1.334
C4-C13: 1.524
C13-C14: 1.529
C14-C15: 1.530
C15-C16: 1.526
C16-C17: 1.524
C17-C18: 1.525
C18-C19: 1.531
C19-C2: 1.532
N12:C7: 1.321
C19-C14: 1.535
S1-H20: 1.338
C2-H21: 1.090
C3-H22: 1.091
C3-H23: 1.092
C4-H24: 1.093
C8-H25: 1.081
C10-H26: 1.080
C13-H27: 1.092
C13-H28: 1.092
C14-H29: 1.093
C15-H30: 1.092
C15-H31: 1.094
C16-H32: 1.091
C16-H33: 1.093
C17-H34: 1.094
C17-H35: 1.091
C18-H36: 1.093
C18-H37: 1.093
C19-H38: 1.096

angle: value (degrees)
S1-C2-C3: 107.6
S1-C2-C19: 112.6
C3-C2-C19: 112.2
C2-C3-C4: 111.9
C3-C4-N5: 107.5
C3-C4-C13: 110.7
N5-C4-C13: 108.1
C4-N5-N6: 112.7
N5-N6-C7: 112.0
N6-C7-C8: 123.5
N6-C7-N12: 114.2
C8-C7-N12: 122.2
C7-C8-N9: 120.0
C8-N9-C10: 114.6

S[C@@H]1C[C@@]23CCCCCC[C@@H]2CCC[C@@H]3O1:

bond: length (Å)
S1-C2: 1.811
C2-C3: 1.551
C3-C4: 1.533
C4-C5: 1.543
C5-C6: 1.531
C6-C7: 1.529
C7-C8: 1.534
C8-C9: 1.531
C9-C10: 1.530
C10-C11: 1.534
C11-C12: 1.535
C12-C13: 1.534
C13-C14: 1.536
C14-C15: 1.505
C15-O16: 1.421
O16-C2: 1.424
C11-C4: 1.542
C15-C4: 1.537
S1-H17: 1.338
C2-H18: 1.089
C3-H19: 1.088
C3-H20: 1.092
C5-H21: 1.092
C5-H22: 1.089
C6-H23: 1.094
C6-H24: 1.091
C7-H25: 1.091
C7-H26: 1.091
C8-H27: 1.091
C8-H28: 1.091
C9-H29: 1.092
C9-H30: 1.093
C10-H31: 1.093
C10-H32: 1.092
C11-H33: 1.098
C12-H34: 1.093
C12-H35: 1.092
C13-H36: 1.090
C13-H37: 1.094
C14-H38: 1.090
C14-H39: 1.090
C15-H40: 1.102

angle: value (degrees)
S1-C2-C3: 110.8
S1-C2-O16: 111.0
C3-C2-O16: 107.2
C2-C3-C4: 103.2
C3-C4-C5: 110.9
C3-C4-C11: 116.0
C3-C4-C15: 97.6
C5-C4-C11: 116.5
C5-C4-C15: 108.8
C11-C4-C15: 104.8
C4-C5-C6: 119.2
C5-C6-C7: 117.3
C6-C7-C8: 113.3
C7-C8-C9: 114.2

S[C@@H]1C[C@@]23CCCCCC[C@@H]2CCC[C@H]3O1:

bond: length (Å)
S1-C2: 1.836
C2-C3: 1.528
C3-C4: 1.550
C4-C5: 1.536
C5-C6: 1.534
C6-C7: 1.537
C7-C8: 1.533
C8-C9: 1.528
C9-C10: 1.525
C10-C11: 1.541
C11-C12: 1.531
C12-C13: 1.537
C13-C14: 1.532
C14-C15: 1.510
C15-O16: 1.432
O16-C2: 1.399
C11-C4: 1.550
C15-C4: 1.554
S1-H17: 1.338
C2-H18: 1.086
C3-H19: 1.089
C3-H20: 1.090
C5-H21: 1.094
C5-H22: 1.093
C6-H23: 1.094
C6-H24: 1.092
C7-H25: 1.091
C7-H26: 1.095
C8-H27: 1.091
C8-H28: 1.093
C9-H29: 1.093
C9-H30: 1.093
C10-H31: 1.092
C10-H32: 1.089
C11-H33: 1.093
C12-H34: 1.091
C12-H35: 1.092
C13-H36: 1.089
C13-H37: 1.090
C14-H38: 1.090
C14-H39: 1.092
C15-H40: 1.095

angle: value (degrees)
S1-C2-C3: 108.7
S1-C2-O16: 113.2
C3-C2-O16: 105.6
C2-C3-C4: 104.9
C3-C4-C5: 110.3
C3-C4-C11: 109.6
C3-C4-C15: 102.4
C5-C4-C11: 114.3
C5-C4-C15: 108.6
C11-C4-C15: 110.9
C4-C5-C6: 118.0
C5-C6-C7: 118.9
C6-C7-C8: 116.7
C7-C8-C9: 115.6